Deprotonation enthalpies (computed, gas phase, 298.15 K, ±1.8 kJ/mol)

**O=CC1C2CC12**

| ion formed | atom | deprotonation enthalpy (kJ/mol) |
| --- | --- | --- |
| O=C[C-]1C2CC12 | C | 1579.4 |

**O=[N+]([O-])C1C2C(Cl)C21**

| ion formed | atom | deprotonation enthalpy (kJ/mol) |
| --- | --- | --- |
| O=[N+]([O-])[C-]1C2C(Cl)C12 | C | 1505.4 |